Calculated bond dissociation enthalpy by substituent (isolated molecules, 298.15 K, ±0.6 kcal/mol)

| substituent | molecule | product | bond dissociation enthalpy (kcal/mol) |
| --- | --- | --- | --- |
| isopropyl | CSc1cccc(C(C)C)n1 | CSc1cc[c]c(C(C)C)n1 + [H] | 113.7 |
| carbamoyl | CSc1cccc(C(N)=O)n1 | CSc1cc[c]c(C(N)=O)n1 + [H] | 116.4 |
| acetyl | CSc1cccc(C(C)=O)n1 | CSc1cc[c]c(C(C)=O)n1 + [H] | 115.8 |
| phenyl | CSc1cccc(-c2ccccc2)n1 | CSc1cc[c]c(-c2ccccc2)n1 + [H] | 112.6 |
| methylsulfonyl | CSc1cccc(S(C)(=O)=O)n1 | CSc1cc[c]c(S(C)(=O)=O)n1 + [H] | 116.7 |
| ethyl | CCc1cccc(SC)n1 | CCc1[c]ccc(SC)n1 + [H] | 113.7 |
| trifluoromethyl | CSc1cccc(C(F)(F)F)n1 | CSc1cc[c]c(C(F)(F)F)n1 + [H] | 115.3 |
| cyclopropyl | CSc1cccc(C2CC2)n1 | CSc1cc[c]c(C2CC2)n1 + [H] | 113.9 |
| benzyl | CSc1cccc(Cc2ccccc2)n1 | CSc1cc[c]c(Cc2ccccc2)n1 + [H] | 113.7 |
| methyl | CSc1cccc(C)n1 | CSc1cc[c]c(C)n1 + [H] | 113.6 |
| methylthio | CSc1cccc(SC)n1 | CSc1[c]ccc(SC)n1 + [H] | 114.5 |
| hydroxy | CSc1cccc(O)n1 | CSc1cc[c]c(O)n1 + [H] | 115.8 |
| cyano | CSc1cccc(C#N)n1 | CSc1cc[c]c(C#N)n1 + [H] | 115.4 |
| acetamido | CSc1cccc(NC(C)=O)n1 | CSc1cc[c]c(NC(C)=O)n1 + [H] | 115.0 |
| acetoxy | CSc1cccc(OC(C)=O)n1 | CSc1cc[c]c(OC(C)=O)n1 + [H] | 115.0 |
| methoxycarbonyl | COC(=O)c1cccc(SC)n1 | COC(=O)c1[c]ccc(SC)n1 + [H] | 115.4 |
| methoxy | COc1cccc(SC)n1 | COc1[c]ccc(SC)n1 + [H] | 115.6 |
| ethynyl | C#Cc1cccc(SC)n1 | C#Cc1[c]ccc(SC)n1 + [H] | 114.7 |
| bromo | CSc1cccc(Br)n1 | CSc1cc[c]c(Br)n1 + [H] | 115.2 |
| nitro | CSc1cccc([N+](=O)[O-])n1 | CSc1cc[c]c([N+](=O)[O-])n1 + [H] | 116.1 |

| substituent | molecule | product | bond dissociation enthalpy (kcal/mol) |
| --- | --- | --- | --- |
| ethynyl | C#CC(C)NC(=O)c1ccccc1 | C#C[C](C)NC(=O)c1ccccc1 + [H] | 83.9 |
| acetamido | CC(=O)NC(C)NC(=O)c1ccccc1 | C[C](NC(C)=O)NC(=O)c1ccccc1 + [H] | 91.1 |
| ethyl | CCC(C)NC(=O)c1ccccc1 | CC[C](C)NC(=O)c1ccccc1 + [H] | 94.6 |
| H | CCNC(=O)c1ccccc1 | C[CH]NC(=O)c1ccccc1 + [H] | 92.5 |
| cyano | CC(C#N)NC(=O)c1ccccc1 | C[C](C#N)NC(=O)c1ccccc1 + [H] | 86.0 |
| acetyl | CC(=O)C(C)NC(=O)c1ccccc1 | C[C](NC(=O)c1ccccc1)C(C)=O + [H] | 81.2 |
| phenyl | CC(NC(=O)c1ccccc1)c1ccccc1 | C[C](NC(=O)c1ccccc1)c1ccccc1 + [H] | 84.4 |
| trifluoromethyl | CC(NC(=O)c1ccccc1)C(F)(F)F | C[C](NC(=O)c1ccccc1)C(F)(F)F + [H] | 95.0 |
| methoxycarbonyl | COC(=O)C(C)NC(=O)c1ccccc1 | COC(=O)[C](C)NC(=O)c1ccccc1 + [H] | 83.9 |
| methylsulfonyl | CC(NC(=O)c1ccccc1)S(C)(=O)=O | C[C](NC(=O)c1ccccc1)S(C)(=O)=O + [H] | 92.9 |
| amino | CC(N)NC(=O)c1ccccc1 | C[C](N)NC(=O)c1ccccc1 + [H] | 93.0 |
| nitro | CC(NC(=O)c1ccccc1)[N+](=O)[O-] | C[C](NC(=O)c1ccccc1)[N+](=O)[O-] + [H] | 86.5 |
| dimethylamino | CC(NC(=O)c1ccccc1)N(C)C | C[C](NC(=O)c1ccccc1)N(C)C + [H] | 93.1 |
| bromo | CC(Br)NC(=O)c1ccccc1 | C[C](Br)NC(=O)c1ccccc1 + [H] | 96.4 |
| hydroxymethyl | CC(CO)NC(=O)c1ccccc1 | C[C](CO)NC(=O)c1ccccc1 + [H] | 92.2 |
| fluoro | CC(F)NC(=O)c1ccccc1 | C[C](F)NC(=O)c1ccccc1 + [H] | 98.1 |
| cyclopropyl | CC(NC(=O)c1ccccc1)C1CC1 | C[C](NC(=O)c1ccccc1)C1CC1 + [H] | 93.5 |
| aminomethyl | CC(CN)NC(=O)c1ccccc1 | C[C](CN)NC(=O)c1ccccc1 + [H] | 92.9 |
| isopropyl | CC(C)C(C)NC(=O)c1ccccc1 | C[C](NC(=O)c1ccccc1)C(C)C + [H] | 94.5 |
| vinyl | C=CC(C)NC(=O)c1ccccc1 | C=C[C](C)NC(=O)c1ccccc1 + [H] | 80.3 |

| substituent | molecule | product | bond dissociation enthalpy (kcal/mol) |
| --- | --- | --- | --- |
| nitro | O=Cc1cccc2ccc([N+](=O)[O-])cc12 | O=Cc1c[c]cc2ccc([N+](=O)[O-])cc12 + [H] | 113.5 |
| mercapto | O=Cc1cccc2ccc(S)cc12 | O=Cc1c[c]cc2ccc(S)cc12 + [H] | 113.5 |
| hydroxymethyl | O=Cc1cccc2ccc(CO)cc12 | O=Cc1c[c]cc2ccc(CO)cc12 + [H] | 113.3 |
| methylsulfonyl | CS(=O)(=O)c1ccc2cccc(C=O)c2c1 | CS(=O)(=O)c1ccc2c[c]cc(C=O)c2c1 + [H] | 113.4 |
| carboxy | O=Cc1cccc2ccc(C(=O)O)cc12 | O=Cc1c[c]cc2ccc(C(=O)O)cc12 + [H] | 113.3 |
| vinyl | C=Cc1ccc2cccc(C=O)c2c1 | C=Cc1ccc2c[c]cc(C=O)c2c1 + [H] | 113.3 |
| chloro | O=Cc1cccc2ccc(Cl)cc12 | O=Cc1c[c]cc2ccc(Cl)cc12 + [H] | 113.5 |
| acetoxy | CC(=O)Oc1ccc2cccc(C=O)c2c1 | CC(=O)Oc1ccc2c[c]cc(C=O)c2c1 + [H] | 113.4 |
| ethynyl | C#Cc1ccc2cccc(C=O)c2c1 | C#Cc1ccc2c[c]cc(C=O)c2c1 + [H] | 113.4 |
| aminomethyl | NCc1ccc2cccc(C=O)c2c1 | NCc1ccc2c[c]cc(C=O)c2c1 + [H] | 113.3 |
| acetyl | CC(=O)c1ccc2cccc(C=O)c2c1 | CC(=O)c1ccc2c[c]cc(C=O)c2c1 + [H] | 113.3 |
| cyclopropyl | O=Cc1cccc2ccc(C3CC3)cc12 | O=Cc1c[c]cc2ccc(C3CC3)cc12 + [H] | 113.3 |
| methylthio | CSc1ccc2cccc(C=O)c2c1 | CSc1ccc2c[c]cc(C=O)c2c1 + [H] | 113.4 |
| trifluoromethyl | O=Cc1cccc2ccc(C(F)(F)F)cc12 | O=Cc1c[c]cc2ccc(C(F)(F)F)cc12 + [H] | 113.4 |
| ethyl | CCc1ccc2cccc(C=O)c2c1 | CCc1ccc2c[c]cc(C=O)c2c1 + [H] | 113.3 |
| acetamido | CC(=O)Nc1ccc2cccc(C=O)c2c1 | CC(=O)Nc1ccc2c[c]cc(C=O)c2c1 + [H] | 113.5 |
| carbamoyl | NC(=O)c1ccc2cccc(C=O)c2c1 | NC(=O)c1ccc2c[c]cc(C=O)c2c1 + [H] | 113.4 |
| phenyl | O=Cc1cccc2ccc(-c3ccccc3)cc12 | O=Cc1c[c]cc2ccc(-c3ccccc3)cc12 + [H] | 113.3 |
| amino | Nc1ccc2cccc(C=O)c2c1 | Nc1ccc2c[c]cc(C=O)c2c1 + [H] | 113.5 |
| hydroxy | O=Cc1cccc2ccc(O)cc12 | O=Cc1c[c]cc2ccc(O)cc12 + [H] | 113.6 |